Conformers, calculated (isolated molecules, atoms numbered as in the SMILES, hydrogens last, from a machine-learned potential, ±0.1 kcal/mol)

CS[C@H]1C[C@H](S)CCC[C@](C#N)(/C=N/O)C1:

| conformer | shape | ΔE (kcal/mol) |
| --- | --- | --- |
| 1 | C1-S2-C3-C4 165°; C4-C5-S6-H24 -178°; C9-C10-C13-N14 2°; C13-N14-O15-H32 -179° | 0.00 |
| 2 | C1-S2-C3-C4 169°; C4-C5-S6-H24 60°; C9-C10-C13-N14 -119°; C13-N14-O15-H32 179° | 0.34 |
| 3 | C1-S2-C3-C4 164°; C4-C5-S6-H24 -63°; C9-C10-C13-N14 -130°; C13-N14-O15-H32 179° | 0.38 |
| 4 | C1-S2-C3-C4 156°; C4-C5-S6-H24 65°; C9-C10-C13-N14 2°; C13-N14-O15-H32 -179° | 1.27 |
| 5 | C1-S2-C3-C4 156°; C4-C5-S6-H24 -68°; C9-C10-C13-N14 -114°; C13-N14-O15-H32 179° | 1.30 |

CS[C@H]1C[C@H](S)CCC[C@](C#N)(/C=N\O)C1:

| conformer | shape | ΔE (kcal/mol) |
| --- | --- | --- |
| 1 | C1-S2-C3-C4 -64°; C4-C5-S6-H24 49°; C9-C10-C13-N14 68°; C13-N14-O15-H32 175° | 0.00 |
| 2 | C1-S2-C3-C4 66°; C4-C5-S6-H24 171°; C9-C10-C13-N14 169°; C13-N14-O15-H32 -178° | 0.32 |
| 3 | C1-S2-C3-C4 -64°; C4-C5-S6-H24 47°; C9-C10-C13-N14 170°; C13-N14-O15-H32 -177° | 0.70 |
| 4 | C1-S2-C3-C4 -64°; C4-C5-S6-H24 175°; C9-C10-C13-N14 170°; C13-N14-O15-H32 -178° | 0.75 |
| 5 | C1-S2-C3-C4 83°; C4-C5-S6-H24 60°; C9-C10-C13-N14 -69°; C13-N14-O15-H32 -179° | 1.06 |